## Enthalpies of isomers, calculated (gas phase, 298.15 K, ±0.2 kcal/mol)

### C10H12O3

isomer: relative enthalpy (kcal/mol)
C#CC[C@@H](C=C)O/C=C\CC(=O)O: 0.0
C#CC[C@@H](C=C)O/C=C/CC(=O)O: 0.9

### C7H13NO2

C1C[C@@H]2OCC[C@@H]2NCO1: 0.0
C1C[C@@H]2OCC[C@H]2NCO1: 2.1

### C7H10O3

C=C(C)[C@@H]1C(=O)OC[C@H]1O: 0.0
C=C(C)[C@@H]1C(=O)OC[C@@H]1O: 0.8

### C8H15F3N2O2

CN[C@@H]1C[C@@H](OC(F)(F)F)[C@H](CO)CN1: 0.0
CN[C@@H]1C[C@H](OC(F)(F)F)[C@@H](CO)CN1: 0.3
CN[C@@H]1C[C@@H](OC(F)(F)F)[C@@H](CO)CN1: 0.5
CN[C@@H]1C[C@H](OC(F)(F)F)[C@H](CO)CN1: 2.3

### C9H17NS

C=C[C@@H](S)C[C@@H](C=C)N(C)C: 0.0
C=C[C@@H](S)C[C@H](C=C)N(C)C: 0.4

### C13H24N5O2P

CN[C@@H]1CC[C@H]2[C@@H]1[C@H]([C@H](O)n1ncnn1)CO[C@@H]2P(C)C: 0.0
CN[C@@H]1CC[C@H]2[C@@H]1[C@@H]([C@H](O)n1ncnn1)CO[C@H]2P(C)C: 2.7
CN[C@@H]1CC[C@H]2[C@@H]1[C@@H]([C@@H](O)n1ncnn1)CO[C@H]2P(C)C: 6.1
CN[C@@H]1CC[C@@H]2[C@@H]1[C@@H]([C@H](O)n1ncnn1)CO[C@H]2P(C)C: 6.5